Electron affinities of radicals (calculated, gas phase, 298.15 K, ±1.9 kJ/mol):

| radical | anion | electron affinity (kJ/mol) |
| --- | --- | --- |
| COc1ccc(CP([O])(=O)O)cc1 | COc1ccc(CP(=O)([O-])O)cc1 | 417 |
| CP(C)CP([O])(=O)O | CP(C)CP(=O)([O-])O | 420 |
| Cc1ccc(CP([O])(=O)O)cc1 | Cc1ccc(CP(=O)([O-])O)cc1 | 417 |
| N#C[CH]CP(=O)(O)O | N#C[CH-]CP(=O)(O)O | 216 |
| N#CCCP([O])(=O)O | N#CCCP(=O)([O-])O | 452 |
| N#C[CH]P(=O)(O)O | N#C[CH-]P(=O)(O)O | 286 |
| N#CCP([O])(=O)O | N#CCP(=O)([O-])O | 473 |
| NC(=O)[CH]P(=O)(O)O | NC(=O)[CH-]P(=O)(O)O | 293 |
| NC(=O)CP([O])(=O)O | NC(=O)CP(=O)([O-])O | 449 |
| NCCP([O])(=O)O | NCCP(=O)([O-])O | 399 |
| [O]P(=O)(O)CB(O)O | O=P([O-])(O)CB(O)O | 444 |
| [O]P(=O)(O)CBr | O=P([O-])(O)CBr | 446 |
| [O]P(=O)(O)CC(F)(F)F | O=P([O-])(O)CC(F)(F)F | 454 |
| [O]P(=O)(O)CC(F)F | O=P([O-])(O)CC(F)F | 450 |
| [O]P(=O)(O)CCCO | O=P([O-])(O)CCCO | 443 |